Distorted molecules: calculated positions (Å) and forces (kcal/mol/Å, ±0.2); atoms in the order of the SMILES, hydrogens last

C#C[C@@H](O)/C=C\C(=O)N(C)C

Energy above the relaxed shape: 10.1 kcal/mol

{"atoms": ["C", "C", "C", "O", "C", "C", "C", "O", "N", "C", "C", "H", "H", "H", "H", "H", "H", "H", "H", "H", "H", "H"],
 "positions": [[0.437, 3.894, 2.705], [-0.003, 2.831, 2.232], [-0.435, 1.638, 1.557], [-1.772, 1.383, 1.974], [-0.336, 1.763, 0.045], [-0.321, 0.709, -0.747], [-0.45, -0.717, -0.296], [-1.076, -1.016, 0.674], [0.173, -1.648, -1.044], [-0.01, -3.063, -0.725], [1.207, -1.385, -2.05], [0.805, 4.795, 3.14], [0.174, 0.828, 1.848], [-1.93, 0.467, 1.637], [-0.362, 2.752, -0.355], [-0.296, 0.913, -1.844], [0.839, -3.378, -0.071], [-0.009, -3.681, -1.54], [-0.931, -3.129, -0.174], [2.109, -1.929, -1.796], [1.458, -0.312, -2.176], [0.817, -1.733, -3.031]],
 "forces": [[-27.7, -67.6, -29.6], [41.8, 90.6, 35.2], [-26.3, 6.2, -12.1], [-3.4, -23.5, -12.9], [-7.3, 4.0, 30.4], [0.8, -10.3, -48.0], [41.4, 26.1, -46.1], [-43.9, -13.8, 58.5], [16.5, -10.5, -26.5], [23.3, 43.4, 69.1], [-20.7, 11.6, -17.7], [-1.8, -2.8, -0.4], [19.7, -23.5, 11.2], [1.0, 18.8, 7.8], [2.0, 10.0, -6.3], [-0.6, -8.8, 22.9], [-15.8, 1.1, -6.6], [-2.3, -27.0, -55.0], [-4.7, -6.7, 4.6], [3.4, -2.3, 0.8], [-6.2, -16.6, 9.9], [10.9, 1.8, 10.9]]}

Bond to hydrogen, length, relaxed length, force on H away from its neighbour:
C1–H12 1.066 1.061 -3.2
C3–H13 1.054 1.093 32.5
O4–H14 0.989 0.969 -20.2
C5–H15 1.067 1.083 11.6
C6–H16 1.116 1.082 -24.1
C10–H17 1.117 1.091 -16.2
C10–H18 1.023 1.089 60.1
C10–H19 1.075 1.084 6.8
C11–H20 1.084 1.090 4.2
C11–H21 1.109 1.084 -18.6
C11–H22 1.112 1.090 -14.0

CN(C)CC(=O)/N=C/c1ccc(Cl)cc1

Energy above the relaxed shape: 10.2 kcal/mol

{"atoms": ["C", "N", "C", "C", "C", "O", "N", "C", "C", "C", "C", "C", "Cl", "C", "C", "H", "H", "H", "H", "H", "H", "H", "H", "H", "H", "H", "H", "H"],
 "positions": [[0.502, 3.505, -2.385], [-0.698, 2.813, -1.998], [-1.716, 2.883, -3.056], [-0.431, 1.434, -1.643], [0.268, 1.25, -0.32], [0.768, 2.163, 0.328], [0.361, -0.133, 0.037], [0.27, -0.351, 1.264], [0.393, -1.671, 1.834], [0.217, -1.858, 3.2], [0.328, -3.135, 3.735], [0.575, -4.222, 2.964], [0.691, -5.807, 3.632], [0.711, -4.023, 1.569], [0.597, -2.827, 1.001], [0.271, 4.509, -2.663], [1.211, 3.491, -1.614], [0.904, 3.013, -3.309], [-1.353, 2.382, -3.963], [-2.621, 2.404, -2.74], [-1.934, 3.927, -3.299], [-1.416, 0.883, -1.469], [0.125, 0.877, -2.447], [0.093, 0.484, 2.007], [0.019, -1.018, 3.839], [0.219, -3.298, 4.853], [0.915, -4.893, 0.922], [0.694, -2.665, -0.072]],
 "forces": [[-12.0, -21.4, -43.1], [-21.1, -6.0, 9.5], [23.2, 5.3, 2.6], [-29.8, -12.9, -1.3], [25.6, 25.7, 4.3], [-16.2, -31.7, -13.9], [2.2, 24.0, -39.8], [-6.4, 15.9, 58.1], [-7.9, -31.2, -6.2], [7.5, -0.3, -16.4], [-9.1, 0.0, 73.4], [3.6, -2.1, -33.7], [0.6, 3.7, -1.3], [9.0, -77.0, 5.1], [-1.1, 74.5, -4.1], [-4.3, 17.1, -0.2], [21.5, -0.8, 22.6], [4.7, 6.1, 9.8], [-1.5, 0.1, -4.7], [-10.1, -5.6, 5.6], [2.4, -4.2, 2.6], [24.6, 14.7, -12.7], [-6.5, 4.6, 13.2], [4.1, -16.2, -17.9], [-0.5, 4.1, 3.8], [2.1, 8.0, -35.4], [-4.2, 9.4, 12.3], [-0.5, -3.7, 7.9]]}

Bond to hydrogen, length, relaxed length, force on H away from its neighbour:
C1–H16 1.067 1.088 17.1
C1–H17 1.048 1.084 31.2
C1–H18 1.121 1.102 -9.1
C3–H19 1.098 1.102 3.3
C3–H20 1.072 1.088 12.7
C3–H21 1.094 1.088 -5.1
C4–H22 1.142 1.093 -30.2
C4–H23 1.125 1.105 -14.9
C8–H24 1.132 1.093 -24.3
C10–H25 1.074 1.082 5.6
C11–H26 1.135 1.079 -36.2
C14–H27 1.103 1.080 -15.4
C15–H28 1.089 1.079 -8.4

N#CCC1C=C1

Energy above the relaxed shape: 190.4 kcal/mol

{"atoms": ["N", "C", "C", "C", "C", "C", "H", "H", "H", "H", "H"],
 "positions": [[-2.088, 1.553, -1.535], [-1.451, 1.142, -0.893], [-0.267, 0.915, 0.133], [-0.068, -0.52, 0.213], [1.233, -0.872, 0.716], [0.882, -1.252, -0.565], [0.387, 1.441, 0.054], [-0.95, 1.339, 1.157], [-0.971, -1.077, 0.571], [1.869, -1.231, 1.493], [1.316, -1.456, -1.2]],
 "forces": [[-496.0, 296.3, -490.8], [550.3, -275.6, 511.4], [-461.5, -192.9, 65.8], [-58.1, -7.1, 48.5], [8.6, -75.8, -66.4], [-208.7, 168.4, 504.6], [315.0, 248.1, -54.5], [53.8, -32.0, -56.8], [12.0, 13.4, -9.4], [4.3, 10.7, 9.2], [280.4, -153.5, -461.7]]}

Bond to hydrogen, length, relaxed length, force on H away from its neighbour:
C3–H7 0.843 1.090 404.3
C3–H8 1.302 1.090 -83.3
C4–H9 1.120 1.087 -19.3
C5–H10 1.066 1.073 5.7
C6–H11 0.796 1.072 560.7

C=CO[C@@H](/C=C/P(C)C)S(C)(=O)=O

Energy above the relaxed shape: 11.4 kcal/mol

{"atoms": ["C", "C", "O", "C", "C", "C", "P", "C", "C", "S", "C", "O", "O", "H", "H", "H", "H", "H", "H", "H", "H", "H", "H", "H", "H", "H", "H", "H"],
 "positions": [[-3.8, -1.373, -0.602], [-2.539, -1.488, -1.015], [-1.539, -0.918, -0.333], [-0.225, -0.979, -0.92], [0.64, 0.137, -0.347], [0.229, 1.028, 0.54], [1.248, 2.253, 1.298], [0.35, 3.769, 0.774], [2.711, 2.408, 0.106], [0.508, -2.604, -0.525], [0.459, -2.692, 1.255], [1.904, -2.535, -0.936], [-0.365, -3.593, -1.047], [-4.025, -0.802, 0.316], [-4.592, -1.797, -1.178], [-2.22, -2.052, -1.903], [-0.264, -0.966, -1.978], [1.618, 0.095, -0.771], [-0.776, 0.98, 0.898], [0.249, 3.786, -0.331], [-0.64, 3.781, 1.248], [0.892, 4.674, 1.109], [3.337, 1.451, 0.248], [2.358, 2.427, -0.903], [3.295, 3.203, 0.346], [1.056, -1.93, 1.664], [0.85, -3.649, 1.504], [-0.613, -2.612, 1.583]],
 "forces": [[6.8, 14.2, 16.8], [-16.1, -17.5, -26.0], [44.4, 12.9, 7.2], [-15.6, 9.1, 57.8], [-16.9, -30.2, -24.5], [2.6, -2.0, -7.2], [32.9, 26.8, 1.3], [-3.6, 7.7, -5.5], [-31.5, -104.0, 19.1], [40.6, 21.1, 9.8], [-49.0, -0.6, -15.6], [-28.7, -2.9, 5.8], [-11.7, -17.5, -10.0], [2.0, -10.4, -16.2], [-5.7, -4.9, -2.7], [-9.4, 5.3, 8.4], [-1.1, 1.2, -28.1], [14.5, 5.5, 0.2], [-13.8, -1.7, 4.3], [-1.3, 2.3, 14.4], [4.1, 1.2, -5.0], [-5.0, -12.1, -3.9], [-18.8, 33.4, -6.9], [-3.4, 4.2, -15.9], [35.8, 55.2, 16.1], [15.9, 23.2, 10.9], [6.8, -18.9, 2.9], [24.9, -1.0, -7.8]]}

Bond to hydrogen, length, relaxed length, force on H away from its neighbour:
C1–H14 1.104 1.080 -19.3
C1–H15 1.067 1.077 7.6
C2–H16 1.099 1.081 -12.2
C4–H17 1.059 1.096 28.1
C5–H18 1.067 1.083 13.0
C6–H19 1.068 1.085 14.5
C8–H20 1.110 1.091 -14.2
C8–H21 1.098 1.089 -5.8
C8–H22 1.107 1.089 -13.5
C9–H23 1.152 1.089 -38.8
C9–H24 1.069 1.091 16.2
C9–H25 1.015 1.090 67.6
C11–H26 1.051 1.087 30.1
C11–H27 1.063 1.088 20.2
C11–H28 1.124 1.085 -26.1

OOC/C=C/[SiH3]

Energy above the relaxed shape: 4.2 kcal/mol

{"atoms": ["O", "O", "C", "C", "C", "Si", "H", "H", "H", "H", "H", "H", "H", "H"],
 "positions": [[2.098, -1.737, 0.102], [1.066, -1.775, 1.119], [0.85, -0.492, 1.606], [0.083, 0.42, 0.633], [-0.551, 0.002, -0.413], [-1.503, 1.119, -1.526], [1.593, -1.485, -0.663], [1.799, -0.033, 1.877], [0.264, -0.571, 2.507], [0.101, 1.479, 0.9], [-0.568, -1.116, -0.605], [-1.368, 2.513, -1.048], [-2.912, 0.778, -1.606], [-0.899, 1.07, -2.924]],
 "forces": [[8.3, 1.8, 20.4], [-5.6, -21.3, -0.9], [0.9, 33.2, -20.7], [41.7, 11.7, 61.9], [-34.1, -51.5, -51.0], [18.1, 9.9, -21.7], [-10.3, 4.9, -15.8], [3.0, 2.2, -0.6], [-5.1, -9.8, 8.6], [0.0, -3.6, -1.1], [1.4, 29.5, 4.6], [-0.3, -2.0, 1.7], [-9.1, -4.3, -0.3], [-8.9, -0.8, 14.8]]}

Bond to hydrogen, length, relaxed length, force on H away from its neighbour:
O1–H7 0.951 0.966 19.5
C3–H8 1.088 1.092 3.4
C3–H9 1.078 1.093 10.7
C4–H10 1.092 1.086 -3.8
C5–H11 1.134 1.089 -29.9
Si6–H12 1.480 1.476 -1.4
Si6–H13 1.452 1.477 9.9
Si6–H14 1.524 1.476 -17.1

CC(=O)/N=C/C=C\c1ccc(C)cc1

Energy above the relaxed shape: 162.9 kcal/mol

{"atoms": ["C", "C", "O", "N", "C", "C", "C", "C", "C", "C", "C", "C", "C", "C", "H", "H", "H", "H", "H", "H", "H", "H", "H", "H", "H", "H", "H"],
 "positions": [[-0.017, 4.402, 2.318], [-0.55, 3.153, 2.136], [-1.62, 3.063, 1.606], [0.338, 2.299, 2.557], [0.495, 1.168, 1.629], [1.418, 0.011, 1.966], [1.388, -1.01, 1.308], [0.685, -1.213, -0.014], [-0.753, -0.94, -0.099], [-1.338, -1.502, -1.171], [-0.625, -2.087, -2.394], [-1.399, -2.507, -3.543], [0.651, -2.408, -2.208], [1.244, -2.244, -0.805], [-0.637, 5.356, 2.057], [0.118, 4.789, 3.592], [0.991, 4.717, 1.924], [0.091, 1.41, 0.635], [1.872, 0.136, 2.901], [2.025, -1.794, 1.652], [-1.177, -0.633, 0.681], [-2.447, -1.244, -1.232], [-1.254, -3.607, -3.758], [-2.303, -2.335, -3.527], [-1.021, -1.976, -4.429], [1.116, -3.01, -2.848], [2.503, -2.423, -0.791]],
 "forces": [[52.8, 249.0, 97.0], [-34.9, 28.5, -32.6], [-49.8, -43.0, -17.2], [59.8, -226.2, -53.9], [20.3, 102.3, 83.9], [-67.6, 233.1, 92.7], [4.0, -168.2, -145.3], [1.4, -64.2, 47.0], [148.1, -87.9, -138.5], [-49.2, 21.2, -74.2], [-61.0, 32.0, 96.7], [196.4, -62.4, -59.7], [11.9, 23.2, 139.9], [62.8, 57.0, -88.0], [9.4, -51.0, -3.5], [-4.5, -41.0, -78.8], [-18.0, -28.1, 7.7], [0.8, -17.2, 8.2], [18.8, 0.9, 25.5], [4.8, -19.2, -4.0], [-87.0, 67.2, 134.2], [31.2, -22.2, -7.6], [-2.3, 25.4, 5.7], [-209.3, 40.7, 15.6], [-0.1, -5.8, 1.1], [49.4, -48.9, -62.3], [-88.3, 4.7, 10.4]]}

Bond to hydrogen, length, relaxed length, force on H away from its neighbour:
C1–H15 1.167 1.084 -45.9
C1–H16 1.338 1.089 -87.3
C1–H17 1.127 1.089 -26.6
C5–H18 1.100 1.091 -11.5
C6–H19 1.047 1.082 31.0
C7–H20 1.067 1.084 15.7
C9–H21 0.939 1.081 172.7
C10–H22 1.140 1.082 -35.0
C12–H23 1.130 1.090 -26.1
C12–H24 0.920 1.088 213.5
C12–H25 1.100 1.091 -3.7
C13–H26 0.994 1.083 92.8
C14–H27 1.272 1.081 -88.0